Vibrations, computed (isolated molecules, harmonic)

CC(=O)N1C[C@H]1c1ccc(C#N)cc1, C11H10N2O

Harmonic vibrations (cm^-1): 36, 49, 56, 78, 113, 119, 178, 199, 253, 330, 347, 408, 421, 477, 497, 550, 563, 612, 626, 657, 702, 728, 765, 814, 853, 864, 938, 950, 976, 996, 1000, 1039, 1043, 1068, 1099, 1126, 1132, 1172, 1195, 1206, 1220, 1251, 1302, 1322, 1340, 1402, 1421, 1455, 1478, 1488, 1510, 1551, 1614, 1663, 1776, 2281, 3058, 3130, 3132, 3134, 3172, 3183, 3198, 3212, 3213, 3231
Zero-point energy: 117.2 kcal/mol
Entropy at 298.15 K (vibrations below 60 cm^-1 counted as 60): 476.1 J/(mol K)
Rotational constants (GHz): 2.334, 0.286, 0.283

CC(=O)N1C[C@H]1c1ccc(Cl)cc1, C10H10ClNO

Harmonic vibrations (cm^-1): 35, 51, 59, 92, 125, 137, 208, 269, 276, 345, 395, 415, 421, 466, 528, 612, 624, 646, 666, 719, 760, 793, 841, 853, 938, 949, 965, 989, 1001, 1035, 1044, 1068, 1100, 1120, 1120, 1132, 1173, 1192, 1204, 1251, 1300, 1316, 1333, 1402, 1416, 1452, 1479, 1488, 1510, 1534, 1622, 1650, 1774, 3055, 3128, 3129, 3130, 3169, 3179, 3194, 3213, 3214, 3229
Zero-point energy: 112.3 kcal/mol
Entropy at 298.15 K (vibrations below 60 cm^-1 counted as 60): 464.5 J/(mol K)
Rotational constants (GHz): 2.326, 0.273, 0.269

CC(=O)N[C@H]1C[N@]1Br, C4H7BrN2O

Harmonic vibrations (cm^-1): 46, 68, 108, 155, 232, 292, 350, 402, 474, 514, 557, 602, 649, 793, 843, 910, 954, 1037, 1061, 1072, 1127, 1139, 1223, 1287, 1333, 1383, 1415, 1479, 1481, 1493, 1506, 1778, 3050, 3120, 3135, 3168, 3179, 3235, 3620
Zero-point energy: 71.9 kcal/mol
Entropy at 298.15 K (vibrations below 60 cm^-1 counted as 60): 398.6 J/(mol K)
Rotational constants (GHz): 3.239, 0.674, 0.580

CC(=O)N[C@H]1C[N@@]1Br, C4H7BrN2O

Harmonic vibrations (cm^-1): 54, 65, 143, 168, 206, 302, 385, 451, 493, 517, 545, 604, 637, 757, 824, 896, 971, 1038, 1060, 1070, 1123, 1150, 1225, 1299, 1334, 1370, 1414, 1479, 1486, 1494, 1512, 1779, 3051, 3122, 3130, 3173, 3179, 3227, 3624
Zero-point energy: 72.0 kcal/mol
Entropy at 298.15 K (vibrations below 60 cm^-1 counted as 60): 394.4 J/(mol K)
Rotational constants (GHz): 2.152, 0.973, 0.806

CC(=O)N[C@H]1C[N@]1C(C)(C)C, C8H16N2O

Harmonic vibrations (cm^-1): 30, 37, 54, 66, 108, 203, 223, 259, 272, 287, 306, 337, 362, 393, 426, 445, 471, 496, 531, 605, 642, 728, 846, 862, 921, 934, 945, 957, 963, 1001, 1041, 1050, 1059, 1071, 1082, 1122, 1166, 1195, 1258, 1270, 1278, 1288, 1302, 1392, 1401, 1404, 1424, 1429, 1478, 1483, 1489, 1494, 1496, 1504, 1510, 1521, 1527, 1552, 1756, 3031, 3034, 3041, 3054, 3106, 3112, 3114, 3118, 3120, 3121, 3126, 3129, 3168, 3198, 3206, 3641
Zero-point energy: 148.8 kcal/mol
Entropy at 298.15 K (vibrations below 60 cm^-1 counted as 60): 471.0 J/(mol K)
Rotational constants (GHz): 2.062, 0.635, 0.578